A relaxed molecule, calculated positions (Å). Atoms in the order of the SMILES, hydrogens last

**COC(=O)[C@H]1COCO1**

{"atoms": ["C", "O", "C", "O", "C", "C", "O", "C", "O", "H", "H", "H", "H", "H", "H", "H", "H"],
 "positions": [[-1.174, 0.204, 2.727], [-0.211, -0.299, 1.79], [-0.046, 0.466, 0.701], [-0.628, 1.497, 0.499], [0.923, -0.197, -0.256], [0.166, -1.204, -1.169], [0.5, -0.783, -2.478], [0.743, 0.593, -2.347], [1.478, 0.734, -1.153], [-2.149, 0.288, 2.256], [-1.197, -0.518, 3.535], [-0.866, 1.18, 3.089], [1.724, -0.669, 0.306], [-0.914, -1.143, -1.007], [0.499, -2.228, -1.036], [-0.198, 1.147, -2.274], [1.349, 0.933, -3.181]]}

Angles: C1–O2–C3 114°, O2–C3–O4 125°, O2–C3–C5 110°, O4–C3–C5 125°, C3–C5–C6 110°, C3–C5–O9 111°, C6–C5–O9 104°, C5–C6–O7 104°, C6–O7–C8 104°, O7–C8–O9 106°, C5–O9–C8 106°